## Proton affinities (computed, gas phase, 298.15 K, from a machine-learned potential, ±2 kJ/mol)

### ON=Cc1cscn1

ion formed: atom, proton affinity (kJ/mol)
ON=Cc1csc[nH+]1: N, 910.6
O[NH+]=Cc1cscn1: N, 902.2

### ON=Cc1n[nH]cc1F

O[NH+]=Cc1n[nH]cc1F: N, 896.4
ON=Cc1[nH+][nH]cc1F: N, 884.6

### ON=Cc1nc(Cl)ns1

ON=Cc1[nH+]c(Cl)ns1: N, 851.3
ON=Cc1nc(Cl)[nH+]s1: N, 846.9
O[NH+]=Cc1nc(Cl)ns1: N, 827.6